Deprotonation enthalpies, calculated (gas phase, 298.15 K, from a machine-learned potential, ±0.02 eV)

CSC1CC(C(N)=O)CCC1=O:

{"ion_formed": "CSC1CC(C([NH-])=O)CCC1=O", "atom": "N", "deprotonation_enthalpy_ev": 15.301}
{"ion_formed": "CS[C-]1CC(C(N)=O)CCC1=O", "atom": "C", "deprotonation_enthalpy_ev": 15.319}
{"ion_formed": "CSC1CC(C(N)=O)C[CH-]C1=O", "atom": "C", "deprotonation_enthalpy_ev": 15.548}
{"ion_formed": "CSC1C[C-](C(N)=O)CCC1=O", "atom": "C", "deprotonation_enthalpy_ev": 15.868}

CN(C)COC(=O)C(N)C(=O)O:

{"ion_formed": "CN(C)COC(=O)C(N)C(=O)[O-]", "atom": "O", "deprotonation_enthalpy_ev": 14.379}
{"ion_formed": "CN(C)COC(=O)[C-](N)C(=O)O", "atom": "C", "deprotonation_enthalpy_ev": 14.906}

C#CCOCNC(C)=O:

{"ion_formed": "C#CCOC[N-]C(C)=O", "atom": "N", "deprotonation_enthalpy_ev": 15.288}
{"ion_formed": "[C-]#CCOCNC(C)=O", "atom": "C", "deprotonation_enthalpy_ev": 15.841}
{"ion_formed": "C#CCOCNC([CH2-])=O", "atom": "C", "deprotonation_enthalpy_ev": 15.930}

C=CCOCC(C)=O:

{"ion_formed": "C=CCO[CH-]C(C)=O", "atom": "C", "deprotonation_enthalpy_ev": 15.744}
{"ion_formed": "C=CCOCC([CH2-])=O", "atom": "C", "deprotonation_enthalpy_ev": 15.749}